## Computed proton affinities (gas phase, 298.15 K, ±0.02 eV)

### Sc1nc(-c2ccccc2)co1

ion formed: atom, proton affinity (eV)
Sc1[nH+]c(-c2ccccc2)co1: N, 9.405
[SH2+]c1nc(-c2ccccc2)co1: S, 7.591

### Sc1nc(Br)co1

Sc1[nH+]c(Br)co1: N, 9.031
[SH2+]c1nc(Br)co1: S, 7.329

### Sc1nc(Cc2ccccc2)co1

Sc1[nH+]c(Cc2ccccc2)co1: N, 9.568
[SH2+]c1nc(Cc2ccccc2)co1: S, 7.637

### c1ccc(-c2coc(-c3ccccc3)n2)cc1

c1ccc(-c2coc(-c3ccccc3)[nH+]2)cc1: N, 9.676

### c1ccc(-c2cocn2)cc1

c1ccc(-c2coc[nH+]2)cc1: N, 9.286